Deprotonation enthalpies, computed (isolated molecules, 298.15 K, from a machine-learned potential, ±2 kJ/mol)

CSc1cc(CN)cc(Cc2ccccc2)n1

ion formed: atom, deprotonation enthalpy (kJ/mol)
CSc1cc(C[NH-])cc(Cc2ccccc2)n1: N, 1603

CC(N)CCF

CC([NH-])CCF: N, 1632

COc1cnc(O)nc1C(F)F

COc1cnc([O-])nc1C(F)F: O, 1407

CCCC(CC=O)S(C)=O

CCCC([CH-]C=O)S(C)=O: C, 1451
CCC[C-](CC=O)S(C)=O: C, 1540
[CH2-]S(=O)C(CC=O)CCC: C, 1541

CS(=O)(=O)CC(=O)OO

CS(=O)(=O)[CH-]C(=O)OO: C, 1382
CS(=O)(=O)CC(=O)O[O-]: O, 1422
[CH2-]S(=O)(=O)CC(=O)OO: C, 1461

CCNc1cccc(O)c1

CCNc1cccc([O-])c1: O, 1469
CC[N-]c1cccc(O)c1: N, 1515

CS(=O)(=O)CC#CCCl

CS(=O)(=O)[CH-]C#CCCl: C, 1430
[CH2-]S(=O)(=O)CC#CCCl: C, 1504

C=C(C)C=CCC#N

C=C(C)C=C[CH-]C#N: C, 1456

ONc1cc(F)c(B(O)OC(F)F)nc1C(F)(F)F

O[N-]c1cc(F)c(B(O)OC(F)F)nc1C(F)(F)F: N, 1348
[O-]Nc1cc(F)c(B(O)OC(F)F)nc1C(F)(F)F: O, 1375
[O-]B(OC(F)F)c1nc(C(F)(F)F)c(NO)cc1F: O, 1431

COC(=O)C1CCC(=O)CC1

COC(=O)[C-]1CCC(=O)CC1: C, 1517
COC(=O)C1C[CH-]C(=O)CC1: C, 1525